Computed geometry (isolated molecules, Å, at the energy minimum)

C=C[C@@H](F)O/C=C\[S@](C)=O, C6H9FO2S:

19
C=C[C@@H](F)O/C=C\[S@](C)=O C6H9FO2S
C -1.957 -0.517 0.176
H -2.672 1.661 -2.426
H -0.529 -1.057 2.105
C -2.642 0.169 -0.956
H -2.452 -0.339 1.134
H 3.301 -1.045 -0.048
H -3.618 -0.229 -1.195
H 1.821 -0.310 2.490
H 3.322 0.117 -1.407
H 1.839 -0.827 -1.071
C -2.124 1.198 -1.620
O -0.629 -0.125 0.241
O 3.341 1.477 1.176
S 2.152 0.980 0.448
C 0.021 -0.453 1.395
H -1.150 1.592 -1.373
C 1.277 -0.063 1.590
C 2.711 -0.344 -0.634
F -2.012 -1.885 -0.025

Rotational constants (GHz): 2.182, 0.560, 0.511

BCF, CH4BF:

7
BCF CH4BF
B 0.351 0.808 0.229
C -0.271 -0.556 -0.166
H -0.709 -0.492 -1.169
F 0.611 -1.632 -0.151
H -0.372 1.753 0.231
H -1.105 -0.794 0.504
H 1.496 0.913 0.520

Rotational constants (GHz): 42.151, 9.472, 8.116

CO/C=C/C=N/CCl, C5H8ClNO:

16
CO/C=C/C=N/CCl C5H8ClNO
N 0.168 -0.169 2.027
H -1.354 -1.475 -2.369
C -0.006 -0.163 -0.348
C -0.436 -1.219 -2.899
H -0.566 -1.372 -3.963
C 0.052 0.571 -1.473
C 0.217 0.480 0.926
H 1.133 0.095 3.842
H 0.267 1.631 -1.440
C 0.414 0.604 3.209
H 0.736 1.627 3.007
H 0.383 -1.837 -2.530
H 0.431 1.556 0.909
O -0.134 0.159 -2.733
Cl -1.087 0.732 4.177
H -0.218 -1.220 -0.341

Rotational constants (GHz): 6.884, 0.479, 0.474

CO/C=C\C=N\CCl, C5H8ClNO:

16
CO/C=C\C=N\CCl C5H8ClNO
O 0.038 -0.982 1.480
H -0.589 0.728 2.458
H -1.363 -1.745 2.803
Cl 0.883 -0.866 -3.401
H -0.506 2.138 0.486
C -0.253 1.093 0.397
N 0.134 1.361 -1.920
H 0.360 -0.473 -0.995
H 1.351 1.427 -3.574
C 0.476 0.893 -3.216
C 0.113 0.584 -0.910
H 0.161 -1.188 3.540
C -0.283 -1.681 2.674
C -0.296 0.325 1.495
H 0.131 -2.678 2.573
H -0.357 1.065 -3.891

Rotational constants (GHz): 3.376, 0.683, 0.572

CC(C)(C)[C@@H]1[C@@H](F)[C@@]1(S)NC(=O)c1cnsn1, C10H14FN3OS2:

31
CC(C)(C)[C@@H]1[C@@H](F)[C@@]1(S)NC(=O)c1cnsn1 C10H14FN3OS2
H 0.304 1.234 0.325
N 0.407 -2.238 5.424
O -0.961 -1.353 1.537
H -1.547 3.078 -2.170
C 1.779 0.384 -0.982
H -2.252 0.692 -0.186
C -0.351 0.852 -3.074
H -0.641 -2.355 -0.818
C 0.378 0.722 -0.628
C 0.218 -1.306 1.847
S 0.554 -2.119 -1.375
C -0.691 1.167 -1.619
C 0.663 -1.639 3.229
N 1.209 -0.955 1.001
F 2.803 0.877 -0.224
H 2.062 0.273 -2.018
H -1.112 2.961 -0.462
C -2.024 0.525 -1.238
C -0.216 -1.980 4.288
H -2.006 -0.550 -1.407
N 1.941 -1.644 3.576
H -2.828 0.952 -1.840
H 0.149 3.173 -1.683
H 2.164 -1.011 1.321
H 0.551 1.378 -3.391
C 0.926 -0.688 -0.370
H -0.212 -0.214 -3.239
H -1.168 1.189 -3.711
H -1.290 -2.034 4.214
C -0.805 2.687 -1.473
S 1.998 -2.057 5.144

Rotational constants (GHz): 0.765, 0.193, 0.187

CC(C)(C)[C@@H]1[C@H](F)[C@@]1(S)NC(=O)c1cnsn1, C10H14FN3OS2:

31
CC(C)(C)[C@@H]1[C@H](F)[C@@]1(S)NC(=O)c1cnsn1 C10H14FN3OS2
C 1.956 0.839 -2.700
F 0.844 -2.439 -0.732
C -0.666 -0.530 2.589
H -0.263 2.242 -1.875
H 1.263 0.830 -0.268
C -0.885 0.311 3.799
N -1.290 0.729 6.013
H -1.462 0.983 -2.200
H -0.640 -1.426 -2.824
H 1.625 -1.340 0.774
C -0.473 1.352 -2.472
H 2.194 1.767 -2.178
C 0.599 0.284 -2.255
C 0.923 -1.274 -0.045
N -0.423 0.164 1.450
N -0.901 1.635 3.744
H -1.949 -2.166 0.448
C -0.352 -0.510 0.192
H 1.087 -1.680 -3.048
H 0.204 -0.622 -4.152
H -1.138 -1.254 5.355
S -1.891 -1.159 -0.435
S -1.181 2.162 5.253
H 2.752 0.119 -2.502
C 0.289 -0.943 -3.113
C -1.109 -0.208 5.099
H 1.944 1.045 -3.770
O -0.698 -1.747 2.656
H -0.500 1.649 -3.521
C 0.717 0.027 -0.754
H -0.575 1.160 1.473

Rotational constants (GHz): 0.839, 0.182, 0.169